## Computed geometry and vibrations (isolated molecules, Å, at the energy minimum)

### O=C(N[C@H]1N[C@H]2[C@H]3CCC[C@H]3N[C@@H]2CO1)c1cc(Cl)sn1, C13H17ClN4O2S

38
O=C(N[C@H]1N[C@H]2[C@H]3CCC[C@H]3N[C@@H]2CO1)c1cc(Cl)sn1
O 0.3396 1.4089 -2.0521
C 1.5095 1.6799 -1.8364
N 2.2269 1.2968 -0.7573
C 1.7709 0.3387 0.2049
N 0.4524 0.6630 0.6828
C 0.0128 -0.4191 1.5427
C -1.4020 -0.3888 2.1039
C -2.5018 0.0724 1.1389
C -3.6756 -0.8512 1.4602
C -2.9908 -2.2077 1.6116
C -1.6880 -1.9024 2.3747
N -0.4853 -2.6262 1.8966
C 0.0746 -1.7767 0.8609
C 1.5089 -2.0156 0.4476
O 1.8960 -0.9437 -0.4128
C 2.2730 2.5333 -2.8012
C 1.6829 3.0808 -3.9644
C 2.6236 3.8031 -4.6416
Cl 2.4335 4.6612 -6.1017
S 4.1157 3.7452 -3.8070
N 3.5504 2.8017 -2.5924
H 3.2080 1.5216 -0.7796
H 2.4515 0.3669 1.0624
H -0.1564 0.7671 -0.1229
H 0.7105 -0.4684 2.3864
H -1.4523 0.1917 3.0238
H -2.7323 1.1304 1.2476
H -2.1980 -0.0923 0.1013
H -4.4512 -0.8448 0.6960
H -4.1353 -0.5553 2.4058
H -2.7385 -2.5930 0.6195
H -3.6030 -2.9560 2.1131
H -1.8178 -2.1005 3.4381
H -0.7358 -3.5442 1.5521
H -0.5341 -1.7378 -0.0552
H 1.6528 -2.9275 -0.1279
H 2.1488 -2.0520 1.3375
H 0.6561 2.9404 -4.2561

Vibrational wavenumbers, cm⁻¹: 25, 29, 32, 70, 83, 113, 127, 148, 176, 200, 237, 242, 262, 285, 313, 332, 367, 401, 433, 439, 459, 498, 513, 530, 544, 555, 583, 605, 614, 638, 683, 702, 720, 787, 802, 812, 843, 852, 873, 874, 875, 914, 922, 938, 940, 951, 967, 1016, 1021, 1042, 1046, 1057, 1072, 1084, 1099, 1122, 1144, 1168, 1189, 1191, 1197, 1200, 1207, 1233, 1244, 1271, 1279, 1297, 1314, 1319, 1332, 1336, 1345, 1351, 1361, 1380, 1381, 1390, 1393, 1416, 1430, 1442, 1447, 1492, 1498, 1511, 1513, 1517, 1536, 1587, 1749, 2953, 2999, 3011, 3020, 3026, 3031, 3041, 3063, 3084, 3099, 3103, 3109, 3112, 3260, 3498, 3523, 3616
Zero-point energy: 8.373 eV
Entropy at 298.15 K (vibrations below 60 cm^-1 counted as 60): 570.6 J/(mol K)
Rotational constants (GHz): 0.724, 0.097, 0.090

### O=C(N[C@H]1N[C@H]2CC[C@@H]2S1)n1nccn1, C8H11N5OS

26
O=C(N[C@H]1N[C@H]2CC[C@@H]2S1)n1nccn1
O -0.7217 -1.4271 0.1647
C -0.4010 -1.1577 -0.9625
N -0.0113 0.0448 -1.4374
C 0.3283 1.1234 -0.5602
N -0.7747 1.5019 0.3116
C -0.0985 2.0304 1.4752
C -0.4842 2.2644 2.9461
C 1.0130 1.8881 3.2419
C 0.9276 1.0282 1.9578
S 1.9162 0.7271 0.4967
N -0.4273 -2.1519 -2.0000
N 0.0037 -1.8987 -3.2397
C -0.1766 -3.0484 -3.8699
C -0.7236 -3.9734 -2.9629
N -0.8740 -3.3841 -1.7859
H 0.2916 0.0730 -2.3973
H 0.6223 1.9663 -1.1771
H -1.2550 0.6476 0.5781
H 0.4429 2.9249 1.1561
H -0.8316 3.2536 3.2295
H -1.1562 1.5001 3.3322
H 1.2345 1.3710 4.1697
H 1.6615 2.7532 3.1223
H 0.4125 0.1030 2.2219
H 0.0848 -3.1585 -4.9065
H -1.0034 -5.0012 -3.1044

Vibrational wavenumbers, cm⁻¹: 34, 47, 59, 99, 149, 169, 203, 259, 291, 335, 340, 392, 479, 499, 523, 556, 564, 600, 650, 665, 669, 739, 759, 829, 854, 866, 889, 907, 913, 938, 970, 975, 1010, 1023, 1055, 1076, 1097, 1112, 1145, 1187, 1194, 1199, 1222, 1226, 1237, 1250, 1274, 1296, 1306, 1311, 1344, 1358, 1375, 1443, 1445, 1490, 1502, 1519, 1520, 1564, 1820, 3035, 3058, 3080, 3087, 3123, 3146, 3160, 3272, 3287, 3492, 3612
Zero-point energy: 5.590 eV
Entropy at 298.15 K (vibrations below 60 cm^-1 counted as 60): 470.4 J/(mol K)
Rotational constants (GHz): 1.690, 0.270, 0.262

### O=C(N[C@H]1N[C@@H]2CC[C@H]2S1)n1nccn1, C8H11N5OS

26
O=C(N[C@H]1N[C@@H]2CC[C@H]2S1)n1nccn1
O 1.3112 2.4882 1.2474
C 1.5590 1.3649 0.9073
N 0.6926 0.3361 0.7922
C -0.7055 0.5538 1.0356
N -1.4237 1.0152 -0.1518
C -1.9254 -0.2088 -0.7357
C -3.0520 -0.5987 -1.7110
C -3.1475 -1.9021 -0.8395
C -2.6279 -1.0197 0.3242
S -1.4043 -1.1181 1.6330
N 2.9038 0.9615 0.5823
N 3.2040 -0.2845 0.2060
C 4.5123 -0.2390 0.0036
C 4.9598 1.0660 0.2716
N 3.9244 1.8088 0.6364
H 1.0360 -0.5667 0.5084
H -0.8023 1.2926 1.8242
H -2.1942 1.6022 0.1476
H -1.0499 -0.7821 -1.0524
H -2.8004 -0.7004 -2.7623
H -3.9456 0.0113 -1.5922
H -2.4176 -2.6413 -1.1617
H -4.1224 -2.3603 -0.7110
H -3.4861 -0.4532 0.6920
H 5.0539 -1.1115 -0.3132
H 5.9478 1.4857 0.2192

Vibrational wavenumbers, cm⁻¹: 31, 36, 58, 78, 125, 170, 227, 245, 272, 289, 382, 392, 443, 503, 518, 529, 595, 616, 666, 670, 688, 732, 763, 821, 852, 864, 876, 894, 904, 943, 973, 975, 982, 1016, 1040, 1080, 1088, 1099, 1147, 1174, 1190, 1199, 1201, 1212, 1224, 1246, 1268, 1296, 1307, 1312, 1344, 1362, 1382, 1424, 1445, 1480, 1493, 1511, 1515, 1530, 1832, 3032, 3047, 3081, 3090, 3140, 3149, 3163, 3270, 3285, 3508, 3616
Zero-point energy: 5.574 eV
Entropy at 298.15 K (vibrations below 60 cm^-1 counted as 60): 475.6 J/(mol K)
Rotational constants (GHz): 1.320, 0.263, 0.255

### O=C(N[C@H]1N[C@H]2NCC[C@H]2O1)c1ccnnc1, C10H13N5O2

30
O=C(N[C@H]1N[C@H]2NCC[C@H]2O1)c1ccnnc1
O -0.8164 -2.5215 -0.6101
C -0.9322 -1.7475 0.3262
N -0.0346 -0.7633 0.5786
C 1.0366 -0.5359 -0.3517
N 0.6165 0.1587 -1.5544
C 1.7499 0.9771 -1.9998
N 1.4371 2.3733 -2.2551
C 1.5030 3.0643 -0.9672
C 2.7869 2.4831 -0.3899
C 2.6648 1.0135 -0.7525
O 1.9273 0.3405 0.2702
C -2.0812 -1.8567 1.2800
C -3.1781 -2.6125 0.9239
C -4.2227 -2.6817 1.8396
N -4.2123 -2.0714 3.0238
N -3.1455 -1.3592 3.3798
C -2.1188 -1.2557 2.5391
H -0.2985 0.0308 1.1381
H 1.4939 -1.5079 -0.5620
H 0.3110 -0.5005 -2.2567
H 2.2312 0.5454 -2.8772
H 0.5358 2.4652 -2.7031
H 0.6568 2.8282 -0.3118
H 1.5442 4.1413 -1.1124
H 3.6481 2.9169 -0.8962
H 2.8936 2.6146 0.6840
H 3.6183 0.5080 -0.9050
H -3.2082 -3.1216 -0.0281
H -5.1193 -3.2469 1.6284
H -1.2872 -0.6787 2.9215

Vibrational wavenumbers, cm⁻¹: 22, 30, 52, 53, 82, 122, 173, 204, 261, 266, 328, 375, 397, 439, 443, 466, 498, 565, 583, 630, 645, 671, 720, 741, 772, 782, 817, 853, 882, 891, 897, 939, 943, 952, 983, 1007, 1009, 1015, 1017, 1060, 1071, 1083, 1110, 1126, 1140, 1152, 1160, 1169, 1206, 1220, 1225, 1271, 1285, 1313, 1317, 1330, 1345, 1355, 1376, 1390, 1397, 1432, 1436, 1459, 1478, 1486, 1523, 1544, 1594, 1635, 1735, 2996, 3023, 3062, 3072, 3083, 3110, 3139, 3183, 3198, 3218, 3550, 3561, 3623
Zero-point energy: 6.619 eV
Entropy at 298.15 K (vibrations below 60 cm^-1 counted as 60): 501.9 J/(mol K)
Rotational constants (GHz): 1.274, 0.209, 0.198

### O=C(N[C@H]1N[C@H]2NCC[C@@H]2O1)c1ccnnc1, C10H13N5O2

30
O=C(N[C@H]1N[C@H]2NCC[C@@H]2O1)c1ccnnc1
O 1.6960 -1.9536 1.3964
C 1.8153 -1.0582 0.5823
N 0.9102 -0.0532 0.4439
C -0.2831 -0.0008 1.2404
N -0.7663 1.3992 1.2354
C -2.1816 1.2632 0.9758
N -2.9668 2.2717 0.2924
C -4.0806 1.4221 -0.2515
C -3.6289 -0.0898 -0.2390
C -2.1588 0.1020 0.0324
O -1.3296 -0.8217 0.7091
C 3.0043 -1.0004 -0.3294
C 3.7445 -2.1465 -0.5304
C 4.8396 -2.0521 -1.3823
N 5.2078 -0.9276 -1.9952
N 4.5110 0.1864 -1.7837
C 3.4485 0.1502 -0.9827
H 0.9925 0.6241 -0.2930
H -0.0429 -0.3997 2.2231
H -0.5579 1.8434 2.1182
H -2.7407 0.9708 1.8741
H -2.4135 2.6203 -0.4832
H -4.3341 1.7629 -1.2521
H -4.9591 1.5523 0.3761
H -4.1046 -0.6303 0.5775
H -3.8517 -0.5955 -1.1743
H -1.6635 0.4312 -0.8919
H 3.4712 -3.0688 -0.0391
H 5.4613 -2.9097 -1.5963
H 2.9613 1.1080 -0.8529

Vibrational wavenumbers, cm⁻¹: 24, 33, 44, 59, 110, 149, 168, 204, 229, 279, 324, 364, 375, 396, 437, 465, 505, 540, 624, 635, 665, 669, 691, 717, 745, 774, 801, 856, 876, 890, 895, 922, 948, 951, 986, 1006, 1008, 1009, 1018, 1036, 1071, 1104, 1109, 1124, 1166, 1169, 1176, 1187, 1195, 1229, 1246, 1269, 1282, 1298, 1318, 1341, 1361, 1376, 1381, 1383, 1409, 1429, 1443, 1467, 1486, 1504, 1521, 1535, 1593, 1634, 1748, 2968, 2988, 3075, 3083, 3116, 3124, 3144, 3177, 3199, 3218, 3495, 3560, 3649
Zero-point energy: 6.619 eV
Entropy at 298.15 K (vibrations below 60 cm^-1 counted as 60): 500.5 J/(mol K)
Rotational constants (GHz): 1.296, 0.199, 0.189

### O=C(N[C@H]1N[C@@H]2NCC[C@@H]2O1)c1ccnnc1, C10H13N5O2

30
O=C(N[C@H]1N[C@@H]2NCC[C@@H]2O1)c1ccnnc1
O -0.7834 -2.3799 -0.1854
C -1.3479 -1.3081 -0.0227
N -0.7318 -0.2330 0.5219
C 0.6134 -0.3656 1.1257
N 1.6269 -0.7457 0.2007
C 2.0102 0.4506 -0.5308
N 3.4512 0.5007 -0.7146
C 3.9662 1.0840 0.5296
C 2.9520 2.1682 0.9157
C 1.6224 1.5684 0.4805
O 0.9824 0.8964 1.5783
C -2.7727 -1.1222 -0.4474
C -3.5563 -2.2353 -0.6671
C -4.8749 -2.0152 -1.0511
N -5.4037 -0.8050 -1.2279
N -4.6420 0.2711 -1.0444
C -3.3755 0.1178 -0.6649
H -1.2848 0.5370 0.8603
H 0.5561 -1.0544 1.9663
H 1.3673 -1.5373 -0.3691
H 1.5096 0.5514 -1.4951
H 3.6604 1.1194 -1.4888
H 3.9886 0.3017 1.2866
H 4.9769 1.4579 0.3881
H 3.1458 3.0786 0.3462
H 2.9404 2.4164 1.9750
H 0.9325 2.3013 0.0633
H -3.1478 -3.2272 -0.5408
H -5.5537 -2.8373 -1.2283
H -2.8278 1.0455 -0.5599

Vibrational wavenumbers, cm⁻¹: 30, 33, 49, 71, 112, 131, 166, 208, 245, 283, 329, 375, 394, 444, 457, 490, 500, 572, 597, 637, 667, 708, 736, 758, 776, 801, 813, 834, 864, 892, 896, 917, 923, 950, 964, 979, 1008, 1011, 1014, 1032, 1061, 1071, 1093, 1110, 1136, 1144, 1157, 1163, 1172, 1212, 1238, 1273, 1277, 1305, 1316, 1330, 1347, 1362, 1372, 1380, 1387, 1406, 1444, 1466, 1481, 1484, 1508, 1525, 1592, 1633, 1727, 3052, 3055, 3076, 3079, 3102, 3122, 3136, 3178, 3198, 3218, 3518, 3586, 3622
Zero-point energy: 6.619 eV
Entropy at 298.15 K (vibrations below 60 cm^-1 counted as 60): 496.1 J/(mol K)
Rotational constants (GHz): 1.476, 0.210, 0.198